# Calculated heats of reaction (isolated molecules, 298.15 K, machine-learned potential, ±4 kJ/mol)

reaction                                                                                             reaction enthalpy (kJ/mol)  Gibbs energy of reaction (kJ/mol)
CC(CN)c1ccc(C(F)(F)F)cc1 + chlorine (ClCl) -> CC(CN)c1ccc(C(F)(F)F)c(Cl)c1 + hydrogen chloride (Cl)  -110.5                      -107.0
CC(CN)c1ccc(C(F)(F)F)cc1 + chlorine (ClCl) -> CC(Cl)(CN)c1ccc(C(F)(F)F)cc1 + hydrogen chloride (Cl)  -129.9                      -124.8
CC(CN)c1ccc(C(F)(F)F)cc1 + chlorine (ClCl) -> CC(CN)c1ccc(C(F)(F)F)cc1Cl + hydrogen chloride (Cl)    -116.9                      -113.8
CC(CN)c1ccc(C(F)(F)F)cc1 + chlorine (ClCl) -> CC(c1ccc(C(F)(F)F)cc1)C(N)Cl + hydrogen chloride (Cl)  -148.6                      -143.6